## Computed geometry and vibrations (gas phase, Å, at the energy minimum)

### Brc1ccc(C2CC2)nc1, C8H8BrN

18
C8H8BrN
C -1.449 0.021 0.524
H -1.947 -0.908 -1.411
C 2.668 -0.142 -0.283
C 0.004 -0.039 0.262
H -3.111 1.459 0.214
C -2.303 0.958 -0.295
H -1.781 1.530 -1.046
H -1.729 -0.115 1.558
H -3.281 -1.031 -0.160
H 0.545 -0.376 2.316
H 2.011 0.200 -2.300
C -2.403 -0.515 -0.516
C 0.907 -0.252 1.305
H 2.990 -0.470 1.817
C 1.713 0.069 -1.268
N 0.408 0.119 -1.004
Br 4.494 -0.203 -0.747
C 2.265 -0.305 1.033

Vibrational wavenumbers, cm⁻¹: 56, 90, 141, 223, 245, 291, 369, 416, 436, 537, 624, 643, 766, 779, 808, 829, 844, 926, 931, 948, 982, 1026, 1056, 1082, 1089, 1120, 1129, 1149, 1206, 1212, 1240, 1260, 1325, 1382, 1436, 1460, 1503, 1508, 1603, 1628, 3150, 3152, 3182, 3185, 3193, 3213, 3243, 3255
Zero-point energy: 88.4 kcal/mol
Entropy at 298.15 K (vibrations below 60 cm^-1 counted as 60): 397.5 J/(mol K)
Rotational constants (GHz): 3.961, 0.380, 0.356

### Brc1ccc(Cc2ccccc2)nc1, C12H10BrN

24
C12H10BrN
H 2.165 3.399 -0.545
C 1.912 1.394 2.168
H 2.452 1.095 3.056
C -1.743 -0.766 -1.451
C -1.601 -1.899 -2.248
H -0.776 -3.874 -2.395
C 0.018 1.196 0.888
C -1.173 -0.714 -0.182
C -1.310 0.519 0.681
H -0.081 2.369 -0.912
H -2.306 0.083 -1.817
C 1.755 2.685 0.154
C 0.508 2.113 -0.043
C -0.309 -2.947 -0.513
C -0.885 -2.992 -1.780
N 0.711 0.845 1.976
C 2.464 2.311 1.286
H -2.009 1.212 0.211
H 0.250 -3.796 -0.143
H -2.053 -1.926 -3.230
H 0.001 -1.777 1.263
H -1.705 0.248 1.659
Br 4.166 3.041 1.636
C -0.451 -1.816 0.280

Vibrational wavenumbers, cm⁻¹: 17, 29, 36, 110, 186, 203, 283, 292, 342, 385, 410, 414, 478, 482, 588, 627, 640, 657, 710, 751, 767, 818, 844, 860, 872, 924, 944, 945, 984, 989, 1006, 1018, 1027, 1050, 1096, 1117, 1144, 1163, 1174, 1200, 1225, 1247, 1266, 1316, 1333, 1342, 1367, 1399, 1482, 1489, 1504, 1532, 1604, 1623, 1633, 1652, 3059, 3114, 3169, 3178, 3187, 3189, 3190, 3196, 3207, 3212
Zero-point energy: 117.6 kcal/mol
Entropy at 298.15 K (vibrations below 60 cm^-1 counted as 60): 458.4 J/(mol K)
Rotational constants (GHz): 1.461, 0.194, 0.190

### C#Cc1ccc(Br)nc1, C7H4BrN

13
C7H4BrN
Br 1.037 3.795 0.553
C -0.996 -3.116 -0.068
C -0.221 -0.602 0.075
C -0.640 -1.965 -0.004
C 0.379 0.043 -1.010
H -1.308 -4.129 -0.126
C -0.404 0.131 1.248
H -0.864 -0.331 2.111
N -0.037 1.407 1.385
C 0.762 1.366 -0.881
H 1.228 1.905 -1.690
C 0.525 1.987 0.343
H 0.538 -0.490 -1.936

Vibrational wavenumbers, cm⁻¹: 74, 124, 210, 262, 284, 405, 421, 516, 541, 559, 634, 641, 672, 746, 807, 849, 954, 990, 1039, 1114, 1151, 1230, 1252, 1309, 1388, 1490, 1586, 1625, 2170, 3193, 3206, 3228, 3461
Zero-point energy: 54.5 kcal/mol
Entropy at 298.15 K (vibrations below 60 cm^-1 counted as 60): 374.7 J/(mol K)
Rotational constants (GHz): 5.887, 0.483, 0.446

### C#Cc1ccc(C(=O)O)cn1, C8H5NO2

16
C8H5NO2
C -0.512 -1.470 -0.054
C 0.898 0.285 -0.860
O 0.148 3.202 1.173
H -1.114 1.197 1.699
O 1.615 3.012 -0.510
H -1.651 -4.985 -0.264
N -1.072 -0.684 0.877
C 0.325 1.110 0.103
C 0.474 -1.027 -0.943
C -0.652 0.578 0.943
C -1.324 -3.977 -0.203
C -0.966 -2.828 -0.120
C 0.777 2.517 0.199
H 0.884 -1.711 -1.670
H 1.657 0.685 -1.518
H 0.512 4.096 1.149

Vibrational wavenumbers, cm⁻¹: 63, 73, 124, 203, 218, 336, 353, 413, 474, 535, 536, 577, 602, 652, 656, 666, 711, 746, 797, 833, 877, 976, 1011, 1040, 1124, 1138, 1217, 1246, 1271, 1314, 1397, 1405, 1514, 1602, 1643, 1801, 2173, 3205, 3208, 3221, 3462, 3779
Zero-point energy: 70.3 kcal/mol
Entropy at 298.15 K (vibrations below 60 cm^-1 counted as 60): 398.6 J/(mol K)
Rotational constants (GHz): 3.965, 0.593, 0.515

### C#Cc1ccc(C(=O)OC)nc1, C9H7NO2

19
C9H7NO2
O 2.007 -1.273 1.255
H 3.704 -2.312 0.664
H 4.006 -0.863 1.636
O 2.790 -0.198 -0.552
C 1.877 -0.508 0.176
C 0.467 -0.058 -0.060
C 3.347 -1.716 1.499
C -1.073 1.178 -1.399
H -1.312 1.808 -2.244
H 3.293 -2.311 2.403
C -1.721 -0.036 0.563
C -3.435 1.188 -0.696
N -0.481 -0.451 0.795
C -4.583 1.529 -0.841
C 0.223 0.751 -1.166
H -2.480 -0.360 1.262
H -5.594 1.828 -0.968
C -2.078 0.781 -0.518
H 1.043 1.025 -1.811

Vibrational wavenumbers, cm⁻¹: 42, 66, 109, 140, 163, 181, 229, 313, 334, 398, 409, 465, 533, 542, 573, 638, 650, 669, 714, 790, 811, 857, 884, 957, 1005, 1012, 1043, 1139, 1165, 1186, 1225, 1230, 1267, 1319, 1354, 1405, 1479, 1497, 1506, 1515, 1600, 1636, 1772, 2169, 3066, 3148, 3184, 3184, 3206, 3228, 3462
Zero-point energy: 87.9 kcal/mol
Entropy at 298.15 K (vibrations below 60 cm^-1 counted as 60): 431.2 J/(mol K)
Rotational constants (GHz): 3.517, 0.453, 0.402

### C#Cc1ccc(C(C)=O)cn1, C9H7NO

18
C9H7NO
H 2.079 -2.431 -0.986
C -0.522 -0.101 1.300
C -1.100 4.422 -0.364
O 0.201 -2.793 1.443
H 0.888 -0.521 -1.744
C -0.821 3.256 -0.242
C -0.504 1.869 -0.058
C -0.837 1.234 1.145
C 0.463 -2.213 0.409
H -0.754 -0.642 2.206
H 1.318 -3.950 -0.458
H -1.331 1.794 1.925
C 0.399 -0.046 -0.904
H 0.505 -2.886 -1.626
H -1.340 5.449 -0.487
C 1.136 -2.918 -0.738
C 0.115 -0.768 0.254
N 0.105 1.243 -1.074

Vibrational wavenumbers, cm⁻¹: 57, 71, 124, 172, 198, 220, 328, 352, 408, 437, 519, 533, 570, 604, 649, 654, 664, 665, 776, 823, 869, 957, 972, 1012, 1038, 1050, 1103, 1141, 1242, 1268, 1303, 1322, 1390, 1406, 1478, 1488, 1517, 1595, 1639, 1749, 2172, 3048, 3119, 3169, 3186, 3206, 3220, 3462
Zero-point energy: 84.3 kcal/mol
Entropy at 298.15 K (vibrations below 60 cm^-1 counted as 60): 410.7 J/(mol K)
Rotational constants (GHz): 3.760, 0.593, 0.514